**Deprotonation enthalpies of O=C1OC([N+](=O)[O-])CC1O (calculated, gas phase, 298.15 K, from a machine-learned potential, ±2 kJ/mol)**

{"ion_formed": "O=C1O[C-]([N+](=O)[O-])CC1O", "atom": "C", "deprotonation_enthalpy_kj_per_mol": 1454.1}
{"ion_formed": "O=C1OC([N+](=O)[O-])CC1[O-]", "atom": "O", "deprotonation_enthalpy_kj_per_mol": 1460.3}
{"ion_formed": "O=C1OC([N+](=O)[O-])C[C-]1O", "atom": "C", "deprotonation_enthalpy_kj_per_mol": 1487.8}